Bonds broken and formed (computed, gas phase, 298.15 K, bond dissociation enthalpies in kJ/mol, from a machine-learned potential, ±2 kJ/mol)

O=[N+]([O-])C=CCc1ccccc1 + methane (C) -> nitromethane (C[N+](=O)[O-]) + allylbenzene (C=CCc1ccccc1)
Broken: N-C in O=[N+]([O-])C=CCc1ccccc1 305.4, C-H in methane (C) 438.0
Formed: N-C in nitromethane (C[N+](=O)[O-]) 253.2, C-H in allylbenzene (C=CCc1ccccc1) 466.3
ΔH = 743.4 - 719.5 = 23.9 kJ/mol

CC(C)C=CC=C=O + chloromethane (CCl) -> methane (C) + CC(C)(Cl)C=CC=C=O
Broken: H-C in CC(C)C=CC=C=O 332.8, C-Cl in chloromethane (CCl) 349.7
Formed: H-C in methane (C) 438.0, C-Cl in CC(C)(Cl)C=CC=C=O 279.4
ΔH = 682.5 - 717.4 = -34.9 kJ/mol

NCCNc1cccc(C=O)c1 + hydrogen peroxide (OO) -> NCCNc1cccc(C(=O)O)c1 + water (O)
Broken: C-H in NCCNc1cccc(C=O)c1 377.9, O-O in hydrogen peroxide (OO) 209.5
Formed: C-O in NCCNc1cccc(C(=O)O)c1 455.6, H-O in water (O) 496.4
ΔH = 587.4 - 952.0 = -364.6 kJ/mol